# Reaction enthalpies from bond strengths (calculated, isolated molecules, 298.15 K, bond dissociation enthalpies in kcal/mol, ±0.5 kcal/mol)

NC=Cc1ccccc1 + chloromethane, CCl → methane, C + NC=Cc1ccc(Cl)cc1: ΔH -5.5 kcal/mol
  broken: H-C in NC=Cc1ccccc1 112.9, C-Cl in chloromethane, CCl 83.6
  formed: H-C in methane, C 104.7, C-Cl in NC=Cc1ccc(Cl)cc1 97.3

Cc1cccc(CN)c1 + hydrogen peroxide, OO → Cc1cccc(O)c1 + NCO: ΔH -58.7 kcal/mol
  broken: C-C in Cc1cccc(CN)c1 94.9, O-O in hydrogen peroxide, OO 50.1
  formed: C-O in Cc1cccc(O)c1 111.3, C-O in NCO 92.4